Vibrations (computed, isolated molecules, harmonic):

C[Si](C)(C)[C@@H]1S[C@@H]2CCCC[C@@H]12, C10H20SSi

Frequencies (harmonic, cm-1): 28, 68, 72, 144, 150, 161, 168, 169, 180, 190, 211, 236, 279, 306, 314, 355, 415, 439, 487, 528, 613, 642, 678, 704, 705, 744, 747, 771, 794, 818, 837, 861, 864, 875, 898, 917, 943, 977, 1056, 1075, 1083, 1088, 1121, 1140, 1153, 1184, 1227, 1232, 1277, 1285, 1286, 1289, 1295, 1320, 1338, 1353, 1371, 1379, 1387, 1412, 1457, 1460, 1461, 1469, 1470, 1478, 1490, 1491, 1498, 1506, 3000, 3017, 3022, 3023, 3024, 3026, 3026, 3026, 3029, 3039, 3073, 3077, 3082, 3093, 3106, 3108, 3109, 3109, 3111, 3114
Zero-point energy: 733 kJ/mol
Entropy at 298.15 K (vibrations below 60 cm^-1 counted as 60): 506.3 J/(mol K)
Rotational constants (GHz): 1.214, 0.460, 0.386

C[Si](C)(C)[C@@H]1S[C@@H]2CCCC[C@H]12, C10H20SSi

Frequencies (harmonic, cm-1): 36, 71, 87, 142, 143, 155, 162, 172, 179, 190, 217, 230, 274, 286, 329, 360, 446, 466, 571, 585, 597, 639, 680, 687, 702, 705, 760, 775, 790, 805, 844, 861, 866, 874, 882, 926, 942, 977, 1018, 1063, 1077, 1083, 1119, 1125, 1173, 1184, 1224, 1256, 1263, 1286, 1288, 1295, 1299, 1310, 1347, 1354, 1375, 1387, 1397, 1403, 1457, 1460, 1462, 1468, 1470, 1478, 1479, 1490, 1496, 1505, 2998, 3010, 3013, 3024, 3025, 3026, 3028, 3035, 3038, 3051, 3066, 3077, 3085, 3092, 3106, 3107, 3108, 3109, 3110, 3123
Zero-point energy: 734 kJ/mol
Entropy at 298.15 K (vibrations below 60 cm^-1 counted as 60): 503.3 J/(mol K)
Rotational constants (GHz): 1.253, 0.481, 0.422

C[Si](C)(C)[C@@H]1S[C@H]2CCCC[C@H]21, C10H20SSi

Frequencies (harmonic, cm-1): 47, 72, 86, 141, 147, 149, 163, 172, 185, 207, 210, 237, 259, 278, 323, 353, 450, 457, 553, 597, 617, 659, 678, 684, 702, 704, 759, 772, 786, 801, 849, 862, 864, 880, 886, 924, 940, 994, 1023, 1058, 1068, 1086, 1119, 1128, 1156, 1176, 1217, 1247, 1266, 1284, 1286, 1293, 1300, 1308, 1348, 1356, 1374, 1387, 1394, 1401, 1458, 1461, 1463, 1470, 1472, 1479, 1479, 1486, 1495, 1504, 3007, 3010, 3014, 3024, 3024, 3027, 3028, 3033, 3034, 3067, 3074, 3077, 3079, 3086, 3104, 3106, 3108, 3110, 3114, 3115
Zero-point energy: 734 kJ/mol
Entropy at 298.15 K (vibrations below 60 cm^-1 counted as 60): 503.4 J/(mol K)
Rotational constants (GHz): 1.349, 0.447, 0.411

CC(=O)Nc1nnoc1[C@@H](C)NS(=O)(=O)C1CCCCC1, C12H20N4O4S

Frequencies (harmonic, cm-1): 16, 27, 39, 50, 57, 69, 76, 86, 116, 125, 163, 170, 192, 210, 233, 247, 276, 286, 293, 340, 346, 354, 377, 418, 439, 440, 470, 490, 498, 507, 526, 564, 578, 599, 606, 641, 692, 721, 740, 778, 808, 837, 843, 865, 898, 912, 917, 943, 964, 966, 998, 1025, 1036, 1053, 1054, 1059, 1071, 1096, 1110, 1124, 1129, 1151, 1173, 1179, 1211, 1248, 1254, 1279, 1290, 1304, 1312, 1324, 1329, 1350, 1368, 1375, 1382, 1387, 1391, 1395, 1405, 1414, 1422, 1458, 1467, 1478, 1492, 1493, 1496, 1497, 1498, 1502, 1508, 1515, 1525, 1689, 1779, 3021, 3023, 3027, 3031, 3034, 3043, 3052, 3056, 3084, 3086, 3090, 3099, 3104, 3110, 3132, 3137, 3141, 3167, 3558, 3596
Zero-point energy: 882 kJ/mol
Entropy at 298.15 K (vibrations below 60 cm^-1 counted as 60): 636.9 J/(mol K)
Rotational constants (GHz): 0.495, 0.168, 0.151